Computed conformers (isolated molecules, atoms numbered as in the SMILES, hydrogens last, ±0.4 kJ/mol)

C=Cc1cc(Cl)ccc1C(F)F

conformer: shape | relative energy (kJ/mol)
1: C1-C2-C3-C4 -27°; C8-C9-C10-F11 124° | 0.0
2: C1-C2-C3-C4 -140°; C8-C9-C10-F11 -29° | 0.9

C=Cc1cc(Cl)ncn1

1: C1-C2-C3-C4 -180° | 0.0
2: C1-C2-C3-C4 -12° | 3.9

C=Cc1cc(F)c(S)c(C(F)(F)F)c1OCO

1: C1-C2-C3-C4 -26°; C5-C7-S8-H22 14°; C7-C9-C10-F11 68°; C9-C14-O15-C16 100°; C14-O15-C16-O17 -65° | 0.0
2: C1-C2-C3-C4 -25°; C5-C7-S8-H22 0°; C7-C9-C10-F11 5°; C9-C14-O15-C16 101°; C14-O15-C16-O17 -157° | 0.5
3: C1-C2-C3-C4 -28°; C5-C7-S8-H22 15°; C7-C9-C10-F11 75°; C9-C14-O15-C16 79°; C14-O15-C16-O17 63° | 3.4
4: C1-C2-C3-C4 160°; C5-C7-S8-H22 12°; C7-C9-C10-F11 69°; C9-C14-O15-C16 99°; C14-O15-C16-O17 -68° | 5.9

C=Cc1cc(F)cc(C(N)=O)c1F

1: C1-C2-C3-C4 -19°; C7-C8-C9-N10 179°; C8-C9-N10-H19 -179° | 0.0
2: C1-C2-C3-C4 -179°; C7-C8-C9-N10 -177°; C8-C9-N10-H19 -2° | 3.4
3: C1-C2-C3-C4 19°; C7-C8-C9-N10 -45°; C8-C9-N10-H19 -174° | 16.7
4: C1-C2-C3-C4 178°; C7-C8-C9-N10 46°; C8-C9-N10-H19 20° | 19.1